Computed isomers of C10H13NO (gas phase, 298.15 K, machine-learned potential, ±0.9 kJ/mol)

isomer	ΔH relative to the lowest isomer listed (kJ/mol)
N[C@@H]1CCC=C[C@@H]1c1ccco1	1.9
N[C@@H]1CCC=C[C@H]1c1ccco1	0.0